Calculated electron affinities of radicals (gas phase, 298.15 K, ±3 kJ/mol)

| radical | anion | electron affinity (kJ/mol) |
| --- | --- | --- |
| CC[N]c1cc(B(OC(N)=O)OC(=O)O)nc(C#N)c1C(N)=O | CC[N-]c1cc(B(OC(N)=O)OC(=O)O)nc(C#N)c1C(N)=O | 334 |
| CCNc1cc(B(OC([NH])=O)OC(=O)O)nc(C#N)c1C(N)=O | CCNc1cc(B(OC([NH-])=O)OC(=O)O)nc(C#N)c1C(N)=O | 354 |
| CCNc1cc(B(OC(N)=O)OC([O])=O)nc(C#N)c1C(N)=O | CCNc1cc(B(OC(N)=O)OC(=O)[O-])nc(C#N)c1C(N)=O | 440 |
| CCNc1cc(B(OC(N)=O)OC(=O)O)nc(C#N)c1C([NH])=O | CCNc1cc(B(OC(N)=O)OC(=O)O)nc(C#N)c1C([NH-])=O | 358 |
| CC[N]c1cc2ccc(NC)cc2nc1O | CC[N-]c1cc2ccc(NC)cc2nc1O | 203 |
| CCNc1cc2ccc([N]C)cc2nc1O | CCNc1cc2ccc([N-]C)cc2nc1O | 172 |
| CCNc1cc2ccc(NC)cc2nc1[O] | CCNc1cc2ccc(NC)cc2nc1[O-] | 242 |
| CC[N]c1cccnc1 | CC[N-]c1cccnc1 | 182 |
| CC[N]c1nc(Cl)cs1 | CC[N-]c1nc(Cl)cs1 | 226 |
| CC[N]c1ncco1 | CC[N-]c1ncco1 | 185 |
| CCOB([O])C1c2nncnc2CC1C | CCOB([O-])C1c2nncnc2CC1C | 345 |
| CCOB([O])c1nc(OC2CCCCCCC2)no1 | CCOB([O-])c1nc(OC2CCCCCCC2)no1 | 359 |
| CCOB([O])c1nnn(C(F)F)c1C=NO | CCOB([O-])c1nnn(C(F)F)c1C=NO | 361 |
| CCOB(O)c1nnn(C(F)F)c1C=N[O] | CCOB(O)c1nnn(C(F)F)c1C=N[O-] | 265 |